Reaction enthalpies from bond strengths, calculated (gas phase, 298.15 K, bond dissociation enthalpies in kJ/mol, from a machine-learned potential, ±2 kJ/mol)

O=[N+]([O-])c1cc(Cl)no1 + [H][H] (hydrogen) -> O=[N+]([O-])c1ccno1 + Cl (hydrogen chloride); broken C-Cl in O=[N+]([O-])c1cc(Cl)no1 409, H-H in [H][H] (hydrogen) 435; formed C-H in O=[N+]([O-])c1ccno1 493, Cl-H in Cl (hydrogen chloride) 431; ΔH 844 - 924 = -80 kJ/mol